Acidities (calculated, isolated molecules, 298.15 K, machine-learned potential, ±0.5 kcal/mol)

CCC1CCC(C=O)C1

ion formed	atom	deprotonation enthalpy (kcal/mol)
CCC1CC[C-](C=O)C1	C	364.7

CCC1CCC(NC(C)=O)C1

ion formed	atom	deprotonation enthalpy (kcal/mol)
CCC1CCC([N-]C(C)=O)C1	N	358.1
[CH2-]C(=O)NC1CCC(CC)C1	C	375.8

CCC1CCC(S(C)(=O)=O)C1

ion formed	atom	deprotonation enthalpy (kcal/mol)
[CH2-]S(=O)(=O)C1CCC(CC)C1	C	366.2
CCC1CC[C-](S(C)(=O)=O)C1	C	370.9